## Reaction thermochemistry, calculated (isolated molecules, 298.15 K, ±0.7 kcal/mol)

| reaction | reaction enthalpy (kcal/mol) | ΔG (kcal/mol) | log10 K |
| --- | --- | --- | --- |
| CC(=O)C(=O)CC(=O)c1ccc(C)cc1 + NO ⇌ CC(=NO)C(=O)CC(=O)c1ccc(C)cc1 + O | -14.0 | -12.2 | 8.9 |
| CC(=O)C(=O)CC(=O)c1ccc(C)cc1 + ClCl ⇌ CC(=O)C(=O)CC(=O)c1ccc(C)cc1Cl + Cl | -25.5 | -24.6 | 18.0 |
| CC(=O)C(=O)CC(=O)c1ccc(C)cc1 + [H][H] ⇌ CC(=O)C(O)CC(=O)c1ccc(C)cc1 | -20.3 | -10.7 | 7.8 |
| CC(=O)C(=O)CC(=O)c1ccc(C)cc1 + C#N ⇌ Cc1ccc(C(=O)CC(=O)C(C)(O)C#N)cc1 | -11.9 | 0.8 | -0.6 |
| CC(=O)C(=O)CC(=O)c1ccc(C)cc1 + O[N+](=O)[O-] ⇌ CC(=O)C(=O)CC(=O)c1ccc(C)cc1[N+](=O)[O-] + O | -24.3 | -22.5 | 16.5 |
| CC(=O)C(=O)CC(=O)c1ccc(C)cc1 + CN ⇌ CN=C(CC(=O)C(C)=O)c1ccc(C)cc1 + O | -0.5 | 0.8 | -0.6 |
| CC(=O)C(=O)CC(=O)c1ccc(C)cc1 + O[N+](=O)[O-] ⇌ CC(=O)C(=O)CC(=O)c1ccc(C)c([N+](=O)[O-])c1 + O | -27.2 | -24.8 | 18.1 |
| CC(=O)C(=O)CC(=O)c1ccc(C)cc1 + C#N ⇌ CC(=O)C(=O)CC(O)(C#N)c1ccc(C)cc1 | -7.8 | 3.8 | -2.8 |
| CC(=O)Oc1ccc2cc(C(=O)O)oc2c1 + O ⇌ CC(=O)O + O=C(O)c1cc2ccc(O)cc2o1 | -2.5 | -3.7 | 2.7 |
| CC(=O)Oc1ccc2cc(C(=O)O)oc2c1 + C ⇌ CC(=O)Oc1ccc2cc(C)oc2c1 + O=CO | 4.6 | 2.3 | -1.7 |
| CC(=O)Oc1ccc2cc(C(=O)O)oc2c1 + ClCl ⇌ CC(=O)Oc1ccc2cc(C(=O)O)oc2c1Cl + Cl | -26.3 | -25.6 | 18.7 |
| CC(=O)Oc1ccc2cc(C(=O)O)oc2c1 + CN ⇌ CNC(=O)c1cc2ccc(OC(C)=O)cc2o1 + O | -9.8 | -9.4 | 6.9 |
| CC(=O)Oc1ccc2cc(C(=O)O)oc2c1 ⇌ CC(=O)Oc1ccc2ccoc2c1 + O=C=O | -5.9 | -16.6 | 12.2 |
| CC(=O)Oc1ccc2cc(C(=O)O)oc2c1 + ClCl ⇌ O=C(CCl)Oc1ccc2cc(C(=O)O)oc2c1 + Cl | -22.5 | -21.5 | 15.7 |
| CC(=O)Oc1ccc2cc(C(=O)O)oc2c1 + ClCl ⇌ CC(=O)Oc1cc(Cl)c2cc(C(=O)O)oc2c1 + Cl | -28.6 | -28.1 | 20.6 |
| CC(=O)Oc1ccc2cc(C(=O)O)oc2c1 + CO ⇌ COC(=O)c1cc2ccc(OC(C)=O)cc2o1 + O | -5.2 | -4.0 | 2.9 |
| CP(C)C=CCCl + [H][H] ⇌ CP(C)CCCCl | -29.2 | -20.2 | 14.8 |
| CP(C)C=CCCl + C ⇌ C=CP(C)C + CCCl | 4.2 | 2.3 | -1.7 |
| CP(C)C=CCCl + O ⇌ CP(C)C(O)CCCl | -8.7 | 3.1 | -2.3 |
| CP(C)C=CCCl + Cl ⇌ CP(C)CC(Cl)CCl | -15.2 | -3.7 | 2.7 |
| CP(C)C=CCCl + O ⇌ CP(C)C=CCO + Cl | 5.8 | 6.3 | -4.6 |
| CP(C)C=CCCl + ClCl ⇌ CP(C=CCCl)CCl + Cl | -27.0 | -26.3 | 19.3 |
| CP(C)C=CCCl + O ⇌ CP(C)CC(O)CCl | -11.9 | -0.1 | 0.1 |
| CP(C)C=CCCl + C ⇌ CC=CP(C)C + CCl | 2.9 | 1.5 | -1.1 |
| CCCOC(=O)CC(=O)O + C ⇌ CCC + COC(=O)CC(=O)O | 5.5 | 3.9 | -2.8 |
| CCCOC(=O)CC(=O)O + CO ⇌ CCCOC(=O)CC(=O)OC + O | -5.2 | -3.8 | 2.8 |
| CCCOC(=O)CC(=O)O + CN ⇌ CCCOC(=O)CC(=O)NC + O | -9.6 | -8.8 | 6.5 |
| CCCOC(=O)CC(=O)O + ClCl ⇌ O=C(O)CC(=O)OCCCCl + Cl | -29.8 | -28.8 | 21.1 |
| CCCOC(=O)CC(=O)O ⇌ CCCOC(C)=O + O=C=O | -9.8 | -21.3 | 15.6 |
| CCCOC(=O)CC(=O)O + C ⇌ CCC(=O)O + CCCOC=O | 6.3 | 3.7 | -2.7 |
| CCCOC(=O)CC(=O)O + O ⇌ CCCO + O=C(O)CC(=O)O | 5.6 | 4.1 | -3.0 |
| CCCOC(=O)CC(=O)O + ClCl ⇌ CCC(Cl)OC(=O)CC(=O)O + Cl | -30.3 | -29.7 | 21.8 |
| N#CCC1CO1 + C ⇌ CC#N + CC1CO1 | -0.1 | -1.1 | 0.8 |
| N#CCC1CO1 + O ⇌ NC(=O)CC1CO1 | -19.7 | -8.3 | 6.1 |
| N#CCC1CO1 + O ⇌ N#CCC(O)CO | -24.3 | -13.5 | 9.9 |
| N#CCC1CO1 + C ⇌ C#N + CCC1CO1 | 7.9 | 7.7 | -5.6 |
| N#CCC1CO1 + ClCl ⇌ N#CC(Cl)C1CO1 + Cl | -22.7 | -22.0 | 16.1 |
| N#CCC1CO1 + ClCl ⇌ N#CCC1OC1Cl + Cl | -29.6 | -28.9 | 21.2 |
| c1ccc(Cc2ccccc2)cc1 + O[N+](=O)[O-] ⇌ O=[N+]([O-])c1ccccc1Cc1ccccc1 + O | -28.6 | -27.0 | 19.8 |
| c1ccc(Cc2ccccc2)cc1 + ClCl ⇌ Clc1cccc(Cc2ccccc2)c1 + Cl | -29.7 | -29.4 | 21.5 |
| c1ccc(Cc2ccccc2)cc1 + C ⇌ 2 Cc1ccccc1 | 2.5 | -1.4 | 1.1 |
| c1ccc(Cc2ccccc2)cc1 + O[N+](=O)[O-] ⇌ O=[N+]([O-])c1ccc(Cc2ccccc2)cc1 + O | -31.1 | -29.9 | 21.9 |
| c1ccc(Cc2ccccc2)cc1 + ClCl ⇌ ClC(c1ccccc1)c1ccccc1 + Cl | -27.7 | -27.4 | 20.1 |
| c1ccc(Cc2ccccc2)cc1 + ClCl ⇌ Clc1ccccc1Cc1ccccc1 + Cl | -30.2 | -29.8 | 21.9 |
| O=C(O)n1ccnc1 + ClCl ⇌ O=C(O)n1cnc(Cl)c1 + Cl | -26.9 | -26.5 | 19.4 |
| O=C(O)n1ccnc1 + ClCl ⇌ O=C(O)n1cncc1Cl + Cl | -21.6 | -21.2 | 15.6 |
| O=C(O)n1ccnc1 + O[N+](=O)[O-] ⇌ O=C(O)n1cnc([N+](=O)[O-])c1 + O | -25.6 | -24.4 | 17.9 |
| O=C(O)n1ccnc1 + CO ⇌ COC(=O)n1ccnc1 + O | -5.3 | -4.2 | 3.1 |
| O=C(O)n1ccnc1 + CN ⇌ CNC(=O)n1ccnc1 + O | -6.7 | -6.4 | 4.7 |
| O=C(O)n1ccnc1 + O[N+](=O)[O-] ⇌ O=C(O)n1cncc1[N+](=O)[O-] + O | -20.3 | -18.5 | 13.6 |
| NCS(=O)(=O)NCC(F)(F)F + ClCl ⇌ NCS(=O)(=O)NC(Cl)C(F)(F)F + Cl | -24.9 | -24.3 | 17.8 |
| NCS(=O)(=O)NCC(F)(F)F + C ⇌ CC(F)(F)F + CNS(=O)(=O)CN | 1.2 | -1.0 | 0.8 |
| NCS(=O)(=O)NCC(F)(F)F + C ⇌ CCNS(=O)(=O)CN + FC(F)F | 6.7 | 4.8 | -3.5 |
| NCS(=O)(=O)NCC(F)(F)F + ClCl ⇌ NC(Cl)S(=O)(=O)NCC(F)(F)F + Cl | -27.2 | -26.2 | 19.2 |
| C#CCC(N)CS(C)(=O)=O + C ⇌ C#CCC + CS(=O)(=O)CCN | 6.5 | 4.0 | -2.9 |
| C#CCC(N)CS(C)(=O)=O + ClCl ⇌ C#CCC(N)CS(=O)(=O)CCl + Cl | -23.6 | -23.0 | 16.8 |
| C#CCC(N)CS(C)(=O)=O + ClCl ⇌ C#CC(Cl)C(N)CS(C)(=O)=O + Cl | -26.8 | -26.1 | 19.2 |
| C#CCC(N)CS(C)(=O)=O + [H][H] ⇌ C=CCC(N)CS(C)(=O)=O | -40.0 | -31.2 | 22.9 |
| C#CCC(N)CS(C)(=O)=O + C ⇌ C#C + CCC(N)CS(C)(=O)=O | 7.7 | 7.6 | -5.6 |
| CCC1CCC(=O)N1 + C ⇌ CC + CC1CCC(=O)N1 | 2.7 | 1.9 | -1.4 |
| CCC1CCC(=O)N1 + ClCl ⇌ CC(Cl)C1CCC(=O)N1 + Cl | -31.8 | -31.0 | 22.7 |
| CCC1CCC(=O)N1 + ClCl ⇌ CCC1CC(Cl)C(=O)N1 + Cl | -27.4 | -26.8 | 19.7 |